Conformers of CCO[C@@H]1CC[C@@]2(O)CCS[C@H]2[C@@]1(Cl)C(=O)Nc1ccncn1 (computed, gas phase, atoms numbered as in the SMILES, hydrogens last, ±0.4 kJ/mol):

conformer: shape | energy above the lowest (kJ/mol)
1: C1-C2-O3-C4 -83°; C2-O3-C4-C5 -86°; C6-C7-O8-H34 -72°; C12-C13-C15-O16 89°; C13-C15-N17-C18 176°; O3 on C4 equatorial; O8 on C7 axial; C9 on C7 equatorial; S11 on C12 axial; Cl14 on C13 axial; C15 on C13 equatorial | 0.0
2: C1-C2-O3-C4 -174°; C2-O3-C4-C5 -84°; C6-C7-O8-H34 61°; C12-C13-C15-O16 -19°; C13-C15-N17-C18 178°; O3 on C4 equatorial; O8 on C7 axial; C9 on C7 equatorial; S11 on C12 axial; Cl14 on C13 axial; C15 on C13 equatorial; hydrogen bond N17-H···O3 1.82 Å | 2.5
3: C1-C2-O3-C4 -83°; C2-O3-C4-C5 -85°; C6-C7-O8-H34 63°; C12-C13-C15-O16 -15°; C13-C15-N17-C18 178°; O3 on C4 equatorial; O8 on C7 axial; C9 on C7 equatorial; S11 on C12 axial; Cl14 on C13 axial; C15 on C13 equatorial; hydrogen bond N17-H···O3 1.87 Å | 6.6
4: C1-C2-O3-C4 -81°; C2-O3-C4-C5 -81°; C6-C7-O8-H34 -63°; C12-C13-C15-O16 -29°; C13-C15-N17-C18 179°; hydrogen bond N17-H···O3 1.81 Å | 13.2